# Computed reaction thermochemistry (isolated molecules, 298.15 K, from a machine-learned potential, ±0.6 kcal/mol)

reaction	type	reaction enthalpy (kcal/mol)	ΔG (kcal/mol)	log10 K
OB(O)n1cnnc1 + nitric acid, O[N+](=O)[O-] ⇌ O=[N+]([O-])c1nncn1B(O)O + water, O	nitration of the aromatic ring with nitric acid	-24.1	-22.5	16.5
OB(O)n1cnnc1 + chlorine, ClCl ⇌ OB(O)n1cnnc1Cl + hydrogen chloride, Cl	chlorination of the aromatic ring	-23.9	-23.7	17.4
OB(O)n1nccn1 + nitric acid, O[N+](=O)[O-] ⇌ O=[N+]([O-])c1cnn(B(O)O)n1 + water, O	nitration of the aromatic ring with nitric acid	-24.1	-22.9	16.8
OB(O)n1nccn1 + chlorine, ClCl ⇌ OB(O)n1ncc(Cl)n1 + hydrogen chloride, Cl	chlorination of the aromatic ring	-26.0	-25.6	18.7
OC(CS)c1cnsn1 + chlorine, ClCl ⇌ OC(Cl)(CS)c1cnsn1 + hydrogen chloride, Cl	chlorination of a saturated carbon	-32.5	-31.7	23.2
OC(CS)c1cnsn1 + methane, C ⇌ CC(O)c1cnsn1 + methanethiol, CS	exchange of groups with methane	5.3	2.7	-2.0
OC(CS)c1cnsn1 ⇌ O=C(CS)c1cnsn1 + hydrogen, [H][H]	loss of hydrogen from the alcohol	17.2	8.0	-5.8
OC(CS)c1cnsn1 + nitric acid, O[N+](=O)[O-] ⇌ O=[N+]([O-])c1nsnc1C(O)CS + water, O	nitration of the aromatic ring with nitric acid	-21.2	-19.5	14.3
OC(CS)c1cnsn1 ⇌ SC=Cc1cnsn1 + water, O	loss of water	6.9	-4.3	3.2
OC(CS)c1cnsn1 + methane, C ⇌ Cc1cnsn1 + OCCS	exchange of groups with methane	5.7	2.6	-1.9
OC(CS)c1cnsn1 + chlorine, ClCl ⇌ OC(CS)c1nsnc1Cl + hydrogen chloride, Cl	chlorination of the aromatic ring	-26.4	-26.0	19.1
OC(CS)c1cnsn1 + chlorine, ClCl ⇌ OC(c1cnsn1)C(S)Cl + hydrogen chloride, Cl	chlorination of a saturated carbon	-25.5	-25.0	18.3